Calculated positions (Å), displacements from the relaxed shape (Å), forces (meV/Å, ±9) and work on the way back, half of force times distance (meV), distorted molecules. Atoms in the order of the SMILES, hydrogens last

**CC#C/C(C)=C\CC(=O)O**

Positions:
C1 0.952 3.424 -0.612
C2 0.775 1.998 -0.261
C3 0.593 0.941 0.350
C4 0.820 -0.456 0.999
C5 1.978 -0.828 1.834
C6 -0.348 -1.158 0.538
C7 -1.524 -1.045 -0.195
C8 -1.763 -2.016 -1.222
O9 -1.065 -2.841 -1.262
O10 -2.676 -1.716 -1.999
H11 -0.108 3.649 -0.951
H12 1.391 3.410 -1.483
H13 1.260 4.075 0.058
H14 2.824 -0.725 1.210
H15 1.889 0.083 2.513
H16 1.684 -1.766 2.114
H17 -0.307 -2.178 1.198
H18 -1.420 0.147 -0.776
H19 -2.322 -0.756 0.486
H20 -2.975 -2.381 -2.619

Displacements:
C1 0.077 0.016 0.084
C2 -0.038 -0.065 -0.130
C3 -0.160 -0.006 0.020
C4 0.083 -0.088 0.100
C5 0.065 -0.095 0.073
C6 -0.076 0.062 -0.133
C7 -0.057 -0.139 -0.031
C8 0.011 -0.028 -0.058
O9 0.137 0.200 0.009
O10 0.137 -0.073 -0.046
H11 0.003 -0.087 0.069
H12 -0.151 -0.023 0.072
H13 0.016 -0.042 0.016
H14 -0.015 -0.072 0.016
H15 -0.102 0.135 -0.095
H16 -0.131 -0.016 -0.020
H17 -0.080 0.031 0.087
H18 -0.078 0.111 -0.079
H19 0.040 0.034 0.032
H20 -0.023 0.006 -0.065

Forces:
C1 -6492 -4109 -687
C2 358 -645 2214
C3 2674 -517 457
C4 -6744 2616 -5862
C5 -2009 4283 -566
C6 6807 -4232 6959
C7 -1693 8562 -963
C8 -4135 8901 3692
O9 9679 -13681 -1851
O10 -5795 2168 -3823
H11 943 583 634
H12 3141 593 -4399
H13 1623 2584 3254
H14 1172 -284 -239
H15 966 -1824 288
H16 300 -2388 1721
H17 -327 1594 -1847
H18 -368 -3228 1215
H19 -589 -523 -121
H20 489 -455 -75

Work:
C1 312
C2 130
C3 208
C4 688
C5 289
C6 853
C7 532
C8 254
O9 713
O10 388
H11 2
H12 402
H13 15
H14 0
H15 186
H16 18
H17 43
H18 213
H19 23
H20 5

Sum of the work: 5274 meV. Energy above the relaxed shape: 5476 meV

**OB(O)[C@H](F)Cc1ccccc1**

Positions:
O1 -2.439 0.422 -1.746
B2 -1.081 0.387 -1.998
O3 -0.540 -0.580 -2.716
C4 -0.250 1.569 -1.439
F5 1.117 1.384 -1.836
C6 -0.260 1.706 0.135
C7 0.177 0.368 0.759
C8 -0.729 -0.587 1.147
C9 -0.391 -1.758 1.681
C10 0.965 -2.062 1.860
C11 1.919 -1.131 1.530
C12 1.560 0.152 0.978
H13 -2.828 -0.331 -2.176
H14 0.400 -0.431 -2.822
H15 -0.526 2.546 -1.850
H16 -1.275 1.937 0.401
H17 0.391 2.508 0.404
H18 -1.819 -0.337 1.012
H19 -1.075 -2.515 1.917
H20 1.286 -3.002 2.328
H21 2.959 -1.299 1.711
H22 2.264 0.848 0.682

Displacements:
O1 -0.014 0.004 0.000
B2 0.010 -0.025 0.003
O3 -0.004 -0.008 0.033
C4 -0.036 -0.029 -0.024
F5 -0.003 -0.023 0.008
C6 -0.033 0.017 0.030
C7 -0.015 -0.034 -0.005
C8 0.028 -0.035 0.015
C9 -0.024 0.006 -0.010
C10 -0.017 -0.025 -0.032
C11 -0.017 -0.040 -0.002
C12 0.018 0.033 0.007
H13 0.041 0.004 -0.033
H14 -0.014 0.019 0.007
H15 0.001 -0.012 -0.019
H16 -0.033 -0.015 -0.004
H17 -0.041 0.006 -0.008
H18 -0.011 0.005 0.035
H19 0.039 -0.022 -0.056
H20 -0.001 -0.024 0.001
H21 -0.026 -0.005 0.022
H22 -0.022 -0.003 -0.004

Forces:
O1 973 80 -54
B2 -1687 888 649
O3 459 -1021 -743
C4 1218 1123 1404
F5 -446 -5 75
C6 20 -1997 -1511
C7 1959 2009 -40
C8 -3295 2079 -1005
C9 2169 -1917 549
C10 81 -398 529
C11 105 2178 -700
C12 -2583 -3293 784
H13 -500 -414 -154
H14 182 -80 -14
H15 -118 -211 -72
H16 -472 173 273
H17 412 465 246
H18 1195 -342 86
H19 -1135 -640 370
H20 -290 387 -341
H21 413 -313 73
H22 1337 1253 -404

Work:
O1 7
B2 19
O3 9
C4 55
F5 -1
C6 40
C7 49
C8 90
C9 35
C10 4
C11 44
C12 75
H13 9
H14 2
H15 -2
H16 -6
H17 8
H18 6
H19 25
H20 5
H21 4
H22 16

Sum of the work: 491 meV. Energy above the relaxed shape: 489 meV